**Effects of one substituent, calculated (gas phase)**

**Length of the C-S bond**

substituent	molecule	length of the C-S bond (Å)
carbamoyl	CS(=O)(=O)OCC(N)=O	1.752
chloromethyl	CS(=O)(=O)OCCCl	1.753
propargyl	C#CCCOS(C)(=O)=O	1.753
aminomethyl	CS(=O)(=O)OCCN	1.754
phenoxy	CS(=O)(=O)OCOc1ccccc1	1.757
acetyl	CC(=O)COS(C)(=O)=O	1.753
methylsulfonyl	CS(=O)(=O)COS(C)(=O)=O	1.753
tert-butyl	CC(C)(C)COS(C)(=O)=O	1.753
phenyl	CS(=O)(=O)OCc1ccccc1	1.759
4-chlorophenyl	CS(=O)(=O)OCc1ccc(Cl)cc1	1.759
fluoro	CS(=O)(=O)OCF	1.755
4-pyridyl	CS(=O)(=O)OCc1ccncc1	1.752
2-furyl	CS(=O)(=O)OCc1ccco1	1.758
2-oxopropyl	CC(=O)CCOS(C)(=O)=O	1.758
nitro	CS(=O)(=O)OC[N+](=O)[O-]	1.751
methylthio	CSCOS(C)(=O)=O	1.752
allyl	C=CCCOS(C)(=O)=O	1.753
difluoromethyl	CS(=O)(=O)OCC(F)F	1.751
4-aminophenyl	CS(=O)(=O)OCc1ccc(N)cc1	1.759
isopropyl	CC(C)COS(C)(=O)=O	1.754
4-methoxyphenyl	COc1ccc(COS(C)(=O)=O)cc1	1.759
dimethylphosphino	CP(C)COS(C)(=O)=O	1.759
cyanomethyl	CS(=O)(=O)OCCC#N	1.751
isopropenyl	C=C(C)COS(C)(=O)=O	1.755
dihydroxyboryl	CS(=O)(=O)OCB(O)O	1.758
amino	CS(=O)(=O)OCN	1.754
bromo	CS(=O)(=O)OCBr	1.751
methoxycarbonyl	COC(=O)COS(C)(=O)=O	1.753
2-hydroxyethyl	CS(=O)(=O)OCCCO	1.758
methoxy	COCOS(C)(=O)=O	1.757
dimethylamino	CN(C)COS(C)(=O)=O	1.754
propynyl	CC#CCOS(C)(=O)=O	1.752
acetoxy	CC(=O)OCOS(C)(=O)=O	1.753
benzyl	CS(=O)(=O)OCCc1ccccc1	1.759
hydroxymethyl	CS(=O)(=O)OCCO	1.752
methoxymethyl	COCCOS(C)(=O)=O	1.756
carboxymethyl	CS(=O)(=O)OCCC(=O)O	1.757
chloro	CS(=O)(=O)OCCl	1.751
trifluoromethyl	CS(=O)(=O)OCC(F)(F)F	1.755
methyl	CCOS(C)(=O)=O	1.753

**Length of the C:N bond**

substituent	molecule	length of the C:N bond (Å)
acetyl	CC(=O)c1cc(C(C)=O)on1	1.315
methyl	CC(=O)c1cc(C)on1	1.311
methoxy	COc1cc(C(C)=O)no1	1.312
hydroxy	CC(=O)c1cc(O)on1	1.313
vinyl	C=Cc1cc(C(C)=O)no1	1.312
chloro	CC(=O)c1cc(Cl)on1	1.313
trifluoromethyl	CC(=O)c1cc(C(F)(F)F)on1	1.311
ethynyl	C#Cc1cc(C(C)=O)no1	1.313
acetamido	CC(=O)Nc1cc(C(C)=O)no1	1.312
dimethylamino	CC(=O)c1cc(N(C)C)on1	1.312
methoxycarbonyl	COC(=O)c1cc(C(C)=O)no1	1.314
carboxy	CC(=O)c1cc(C(=O)O)on1	1.315
isopropyl	CC(=O)c1cc(C(C)C)on1	1.312
H	CC(=O)c1ccon1	1.312
tert-butyl	CC(=O)c1cc(C(C)(C)C)on1	1.312
cyclopropyl	CC(=O)c1cc(C2CC2)on1	1.312
phenyl	CC(=O)c1cc(-c2ccccc2)on1	1.313
amino	CC(=O)c1cc(N)on1	1.312
carbamoyl	CC(=O)c1cc(C(N)=O)on1	1.314
aminomethyl	CC(=O)c1cc(CN)on1	1.312
methylsulfonyl	CC(=O)c1cc(S(C)(=O)=O)on1	1.313
methylthio	CSc1cc(C(C)=O)no1	1.311
formyl	CC(=O)c1cc(C=O)on1	1.315
hydroxymethyl	CC(=O)c1cc(CO)on1	1.312
ethyl	CCc1cc(C(C)=O)no1	1.312
acetoxy	CC(=O)Oc1cc(C(C)=O)no1	1.312
benzyl	CC(=O)c1cc(Cc2ccccc2)on1	1.312
nitro	CC(=O)c1cc([N+](=O)[O-])on1	1.314
cyano	CC(=O)c1cc(C#N)on1	1.312
mercapto	CC(=O)c1cc(S)on1	1.311
bromo	CC(=O)c1cc(Br)on1	1.312
fluoro	CC(=O)c1cc(F)on1	1.313

**Length of the C=O bond**

substituent	molecule	length of the C=O bond (Å)
nitro	CS(=O)(=O)COC(=O)c1cccc([N+](=O)[O-])c1	1.204
cyano	CS(=O)(=O)COC(=O)c1cccc(C#N)c1	1.204
cyclopropyl	CS(=O)(=O)COC(=O)c1cccc(C2CC2)c1	1.205
isopropyl	CC(C)c1cccc(C(=O)OCS(C)(=O)=O)c1	1.205
tert-butyl	CC(C)(C)c1cccc(C(=O)OCS(C)(=O)=O)c1	1.205
acetoxy	CC(=O)Oc1cccc(C(=O)OCS(C)(=O)=O)c1	1.205
methylthio	CSc1cccc(C(=O)OCS(C)(=O)=O)c1	1.204
carboxy	CS(=O)(=O)COC(=O)c1cccc(C(=O)O)c1	1.205
bromo	CS(=O)(=O)COC(=O)c1cccc(Br)c1	1.204
aminomethyl	CS(=O)(=O)COC(=O)c1cccc(CN)c1	1.205
vinyl	C=Cc1cccc(C(=O)OCS(C)(=O)=O)c1	1.205
ethynyl	C#Cc1cccc(C(=O)OCS(C)(=O)=O)c1	1.204
methyl	Cc1cccc(C(=O)OCS(C)(=O)=O)c1	1.205
acetamido	CC(=O)Nc1cccc(C(=O)OCS(C)(=O)=O)c1	1.206
chloro	CS(=O)(=O)COC(=O)c1cccc(Cl)c1	1.204
fluoro	CS(=O)(=O)COC(=O)c1cccc(F)c1	1.204
dimethylamino	CN(C)c1cccc(C(=O)OCS(C)(=O)=O)c1	1.204
H	CS(=O)(=O)COC(=O)c1ccccc1	1.205
formyl	CS(=O)(=O)COC(=O)c1cccc(C=O)c1	1.205
carbamoyl	CS(=O)(=O)COC(=O)c1cccc(C(N)=O)c1	1.204
methoxycarbonyl	COC(=O)c1cccc(C(=O)OCS(C)(=O)=O)c1	1.205
methoxy	COc1cccc(C(=O)OCS(C)(=O)=O)c1	1.205
acetyl	CC(=O)c1cccc(C(=O)OCS(C)(=O)=O)c1	1.204
mercapto	CS(=O)(=O)COC(=O)c1cccc(S)c1	1.205
methylsulfonyl	CS(=O)(=O)COC(=O)c1cccc(S(C)(=O)=O)c1	1.204
trifluoromethyl	CS(=O)(=O)COC(=O)c1cccc(C(F)(F)F)c1	1.204
hydroxy	CS(=O)(=O)COC(=O)c1cccc(O)c1	1.204
ethyl	CCc1cccc(C(=O)OCS(C)(=O)=O)c1	1.205
amino	CS(=O)(=O)COC(=O)c1cccc(N)c1	1.205
hydroxymethyl	CS(=O)(=O)COC(=O)c1cccc(CO)c1	1.205